# Enthalpies of isomers (computed, gas phase, 298.15 K)

## C13H11NO2 (±0.7 kcal/mol)

{"isomer": "O=C(c1ccccc1)c1ccc(NO)cc1", "relative_enthalpy_kcal_per_mol": 50.6}
{"isomer": "COC(=O)c1cccnc1-c1ccccc1", "relative_enthalpy_kcal_per_mol": 13.8}
{"isomer": "CC(=O)Oc1cccnc1-c1ccccc1", "relative_enthalpy_kcal_per_mol": 10.7}
{"isomer": "CC(=O)Oc1ccnc(-c2ccccc2)c1", "relative_enthalpy_kcal_per_mol": 8.9}
{"isomer": "O=C(O)c1ncccc1Cc1ccccc1", "relative_enthalpy_kcal_per_mol": 1.5}
{"isomer": "O=C(O)c1cc(Cc2ccccc2)ccn1", "relative_enthalpy_kcal_per_mol": 0.0}

## C7H10S (±0.18 kcal/mol)

{"isomer": "C=C/C=C\\C=C\\SC", "relative_enthalpy_kcal_per_mol": 1.7}
{"isomer": "C=C/C=C\\C=C/SC", "relative_enthalpy_kcal_per_mol": 1.5}
{"isomer": "C=C/C=C/C=C/SC", "relative_enthalpy_kcal_per_mol": 0.3}
{"isomer": "C=C/C=C/C=C\\SC", "relative_enthalpy_kcal_per_mol": 0.0}

## C5H3ClF2S (±0.4 kcal/mol)

{"isomer": "FC(F)c1ccc(Cl)s1", "relative_enthalpy_kcal_per_mol": 0.8}
{"isomer": "FC(F)c1csc(Cl)c1", "relative_enthalpy_kcal_per_mol": 0.0}

## C14H22N4O3 (±0.3 kcal/mol)

{"isomer": "CC[C@]1(N[C@H](C)c2cnnc(O)c2)C[C@H](C(=O)O)CCN1", "relative_enthalpy_kcal_per_mol": 3.9}
{"isomer": "CC[C@]1(N[C@H](C)c2cnnc(O)c2)C[C@@H](C(=O)O)CCN1", "relative_enthalpy_kcal_per_mol": 1.8}
{"isomer": "CC[C@]1(N[C@@H](C)c2cnnc(O)c2)C[C@H](C(=O)O)CCN1", "relative_enthalpy_kcal_per_mol": 1.5}
{"isomer": "CC[C@]1(N[C@@H](C)c2cnnc(O)c2)C[C@@H](C(=O)O)CCN1", "relative_enthalpy_kcal_per_mol": 0.0}

## C7H13NO3 (±0.5 kcal/mol)

{"isomer": "CON1CCO[C@H](C(C)=O)C1", "relative_enthalpy_kcal_per_mol": 50.2}
{"isomer": "CO[C@H]1CN(C(C)=O)CCO1", "relative_enthalpy_kcal_per_mol": 3.9}
{"isomer": "CC(=O)O[C@H]1CN(C)CCO1", "relative_enthalpy_kcal_per_mol": 3.3}
{"isomer": "CC(=O)N1CCO[C@H](CO)C1", "relative_enthalpy_kcal_per_mol": 0.0}

## C8H12O4 (±0.2 kcal/mol)

{"isomer": "CC(=O)COC(=O)/C=C/CCO", "relative_enthalpy_kcal_per_mol": 0.1}
{"isomer": "CC(=O)COC(=O)/C=C\\CCO", "relative_enthalpy_kcal_per_mol": 0.0}

## C10H14OS (±0.2 kcal/mol)

{"isomer": "CC(C)[C@H](O)/C=C\\c1cccs1", "relative_enthalpy_kcal_per_mol": 2.5}
{"isomer": "CC(C)[C@H](O)/C=C/c1cccs1", "relative_enthalpy_kcal_per_mol": 0.0}

## C11H13N5O (±0.3 kcal/mol)

{"isomer": "NCC[C@H](/C=N\\O)c1ncc2ccncc2n1", "relative_enthalpy_kcal_per_mol": 0.2}
{"isomer": "NCC[C@H](/C=N/O)c1ncc2ccncc2n1", "relative_enthalpy_kcal_per_mol": 0.0}